Calculated positions (Å) and forces (eV/Å, ±0.009), a distorted molecule. Atoms in the order of the SMILES, hydrogens last

OC[C@@H](O)Cc1ccco1

Energy above the relaxed shape: 1.888 eV

atom x y z Fx Fy Fz
O1 -3.259 -0.141 -0.489 0.003 4.151 -0.218
C2 -2.628 0.875 0.387 2.974 -0.453 -6.169
C3 -1.134 0.482 0.545 -3.383 -1.365 2.381
O4 -1.186 -0.714 1.345 -2.894 1.298 0.273
C5 -0.485 0.233 -0.695 5.777 1.685 -2.678
C6 1.173 -0.071 -0.471 -9.651 -1.363 0.314
C7 2.249 0.563 -0.753 1.232 2.167 -1.250
C8 3.236 -0.270 -0.214 3.879 0.815 -1.159
C9 2.655 -1.362 0.273 1.351 -1.977 2.130
O10 1.319 -1.250 0.194 0.312 0.338 -0.481
H11 -3.174 -0.919 -0.027 0.293 -2.788 1.616
H12 -3.084 1.033 1.255 -2.022 0.209 3.656
H13 -2.593 1.846 -0.199 -0.485 -1.138 0.544
H14 -0.686 1.200 1.156 1.044 1.554 0.615
H15 -0.391 -1.145 1.262 2.795 -1.580 -0.226
H16 -0.413 1.158 -1.323 -0.360 -0.441 0.555
H17 -0.909 -0.488 -1.341 -0.458 -1.034 -0.165
H18 2.213 1.468 -1.353 0.661 -0.218 0.406
H19 4.303 -0.045 -0.384 -0.661 -0.591 0.601
H20 3.058 -2.210 0.858 -0.407 0.731 -0.745